Computed bond dissociation enthalpies (gas phase, 298.15 K, ±0.5 kcal/mol)

C=C(C)C(O)C(=O)CC:

bond: radicals formed | bond dissociation enthalpy (kcal/mol)
C-H: [CH]=C(C)C(O)C(=O)CC + hydrogen atom, [H] | 112.2
O-H: C=C(C)C([O])C(=O)CC + hydrogen atom, [H] | 107.2
C-H: [CH2]CC(=O)C(O)C(=C)C + hydrogen atom, [H] | 101.8
C-C: C=[C]C(O)C(=O)CC + methyl radical, [CH3] | 101.6
C-H: C=C(C)C(O)C(=O)[CH]C + hydrogen atom, [H] | 90.8
C-H: [CH2]C(=C)C(O)C(=O)CC + hydrogen atom, [H] | 89.3
C-C: C=C(C)C(O)[C]=O + ethyl radical, [CH2]C | 87.6
C-C: [CH2]C(=O)C(O)C(=C)C + methyl radical, [CH3] | 84.4
C-O: C=C(C)[CH]C(=O)CC + hydroxyl radical, [OH] | 81.3
C-C: C=[C]C + CCC(=O)[CH]O | 81.2
C-H: C=C(C)[C](O)C(=O)CC + hydrogen atom, [H] | 76.4
C-C: C=C(C)[CH]O + CC[C]=O | 68.7

C=C(C)C(O)C(=O)CC1CC1:

C-H: [CH]=C(C)C(O)C(=O)CC1CC1 + hydrogen atom, [H] | 112.1
C-H: C=C(C)C(O)C(=O)CC1[CH]C1 + hydrogen atom, [H] | 108.9
C-H: C=C(C)C(O)C(=O)C[C]1CC1 + hydrogen atom, [H] | 107.0
O-H: C=C(C)C([O])C(=O)CC1CC1 + hydrogen atom, [H] | 106.9
C-C: C=[C]C(O)C(=O)CC1CC1 + methyl radical, [CH3] | 101.8
C-C: [CH2]C(=O)C(O)C(=C)C + [CH]1CC1 | 92.7
C-H: [CH2]C(=C)C(O)C(=O)CC1CC1 + hydrogen atom, [H] | 89.5
C-H: C=C(C)C(O)C(=O)[CH]C1CC1 + hydrogen atom, [H] | 87.3
C-C: C=C(C)C(O)[C]=O + [CH2]C1CC1 | 84.9
C-O: C=C(C)[CH]C(=O)CC1CC1 + hydroxyl radical, [OH] | 82.0
C-C: C=[C]C + O=C([CH]O)CC1CC1 | 81.0
C-H: C=C(C)[C](O)C(=O)CC1CC1 + hydrogen atom, [H] | 75.6
C-C: C=C(C)[CH]O + O=[C]CC1CC1 | 68.8

C=C(C)C(O)C(=O)CCC:

C-H: [CH]=C(C)C(O)C(=O)CCC + hydrogen atom, [H] | 112.2
O-H: C=C(C)C([O])C(=O)CCC + hydrogen atom, [H] | 106.9
C-C: C=[C]C(O)C(=O)CCC + methyl radical, [CH3] | 102.2
C-H: [CH2]CCC(=O)C(O)C(=C)C + hydrogen atom, [H] | 101.8
C-H: C=C(C)C(O)C(=O)C[CH]C + hydrogen atom, [H] | 98.4
C-H: C=C(C)C(O)C(=O)[CH]CC + hydrogen atom, [H] | 91.4
C-C: [CH2]CC(=O)C(O)C(=C)C + methyl radical, [CH3] | 89.7
C-H: [CH2]C(=C)C(O)C(=O)CCC + hydrogen atom, [H] | 89.2
C-C: C=C(C)C(O)[C]=O + [CH2]CC | 87.9
C-C: [CH2]C(=O)C(O)C(=C)C + ethyl radical, [CH2]C | 83.3
C-O: C=C(C)[CH]C(=O)CCC + hydroxyl radical, [OH] | 81.1
C-C: C=[C]C + CCCC(=O)[CH]O | 80.9
C-H: C=C(C)[C](O)C(=O)CCC + hydrogen atom, [H] | 75.3
C-C: C=C(C)[CH]O + CCC[C]=O | 68.7

C=C(C)C(O)C(=O)CCF:

C-F: [CH2]CC(=O)C(O)C(=C)C + fluorine atom, [F] | 112.1
C-H: [CH]=C(C)C(O)C(=O)CCF + hydrogen atom, [H] | 112.1
O-H: C=C(C)C([O])C(=O)CCF + hydrogen atom, [H] | 108.1
C-C: C=[C]C(O)C(=O)CCF + methyl radical, [CH3] | 102.4
C-H: C=C(C)C(O)C(=O)C[CH]F + hydrogen atom, [H] | 100.7
C-H: C=C(C)C(O)C(=O)[CH]CF + hydrogen atom, [H] | 93.3
C-H: [CH2]C(=C)C(O)C(=O)CCF + hydrogen atom, [H] | 89.3
C-C: C=C(C)C(O)[C]=O + [CH2]CF | 87.7
C-C: [CH2]C(=O)C(O)C(=C)C + [CH2]F | 85.4
C-O: C=C(C)[CH]C(=O)CCF + hydroxyl radical, [OH] | 80.8
C-C: C=[C]C + O=C([CH]O)CCF | 80.4
C-H: C=C(C)[C](O)C(=O)CCF + hydrogen atom, [H] | 75.7
C-C: C=C(C)[CH]O + O=[C]CCF | 69.3